# Conformers (computed, gas phase, atoms numbered as in the SMILES, hydrogens last, from a machine-learned potential, ±0.4 kJ/mol)

## NC(=O)[C@]1(Br)CCC[C@H]1/N=N/[C@H]1CC[C@H](C(F)F)[C@@H]2CC[C@H]2C1

| conformer | shape | ΔE (kJ/mol) |
| --- | --- | --- |
| 1 | H24-N1-C2-O3 -11°; N1-C2-C4-Br5 -52°; C8-C9-N10-N11 -122°; N10-N11-C12-C13 124°; C14-C15-C16-F17 -70° | 0.00 |
| 2 | H24-N1-C2-O3 -3°; N1-C2-C4-Br5 -17°; C8-C9-N10-N11 -113°; N10-N11-C12-C13 124°; C14-C15-C16-F17 -70° | 0.25 |
| 3 | H24-N1-C2-O3 -5°; N1-C2-C4-Br5 -19°; C8-C9-N10-N11 -119°; N10-N11-C12-C13 120°; C14-C15-C16-F17 -71° | 0.28 |
| 4 | H24-N1-C2-O3 162°; N1-C2-C4-Br5 49°; C8-C9-N10-N11 -118°; N10-N11-C12-C13 122°; C14-C15-C16-F17 168° | 1.82 |
| 5 | H24-N1-C2-O3 -176°; N1-C2-C4-Br5 -18°; C8-C9-N10-N11 -131°; N10-N11-C12-C13 -52°; C14-C15-C16-F17 56° | 3.04 |

## NC(=O)[C@]1(Br)CCC[C@H]1/N=N/[C@H]1CC[C@H](C(F)F)[C@@H]2CC[C@@H]2C1

| conformer | shape | ΔE (kJ/mol) |
| --- | --- | --- |
| 1 | H24-N1-C2-O3 -162°; N1-C2-C4-Br5 -52°; C8-C9-N10-N11 -123°; N10-N11-C12-C13 116°; C14-C15-C16-F17 173° | 0.00 |
| 2 | H24-N1-C2-O3 162°; N1-C2-C4-Br5 49°; C8-C9-N10-N11 -119°; N10-N11-C12-C13 114°; C14-C15-C16-F17 -60° | 1.46 |
| 3 | H24-N1-C2-O3 -3°; N1-C2-C4-Br5 -15°; C8-C9-N10-N11 -107°; N10-N11-C12-C13 121°; C14-C15-C16-F17 60° | 2.36 |
| 4 | H24-N1-C2-O3 -163°; N1-C2-C4-Br5 -50°; C8-C9-N10-N11 -120°; N10-N11-C12-C13 -60°; C14-C15-C16-F17 58° | 7.47 |

## NC(=O)[C@]1(Br)CCC[C@H]1/N=N/[C@H]1CC[C@@H](C(F)F)[C@H]2CC[C@@H]2C1

| conformer | shape | ΔE (kJ/mol) |
| --- | --- | --- |
| 1 | H24-N1-C2-O3 9°; N1-C2-C4-Br5 16°; C8-C9-N10-N11 145°; N10-N11-C12-C13 118°; C14-C15-C16-F17 -164° | 0.00 |
| 2 | H24-N1-C2-O3 -179°; N1-C2-C4-Br5 -9°; C8-C9-N10-N11 -107°; N10-N11-C12-C13 113°; C14-C15-C16-F17 -47° | 2.29 |
| 3 | H24-N1-C2-O3 -3°; N1-C2-C4-Br5 -18°; C8-C9-N10-N11 -108°; N10-N11-C12-C13 -13°; C14-C15-C16-F17 71° | 9.50 |
| 4 | H24-N1-C2-O3 11°; N1-C2-C4-Br5 50°; C8-C9-N10-N11 -120°; N10-N11-C12-C13 109°; C14-C15-C16-F17 58° | 11.88 |
| 5 | H24-N1-C2-O3 -9°; N1-C2-C4-Br5 -52°; C8-C9-N10-N11 -96°; N10-N11-C12-C13 120°; C14-C15-C16-F17 65° | 13.48 |

## NC(=O)[C@]1(Br)CCC[C@H]1/N=N/[C@@H]1CC[C@H](C(F)F)[C@H]2CC[C@H]2C1

| conformer | shape | ΔE (kJ/mol) |
| --- | --- | --- |
| 1 | H24-N1-C2-O3 -7°; N1-C2-C4-Br5 -79°; C8-C9-N10-N11 -19°; N10-N11-C12-C13 -123°; C14-C15-C16-F17 63°; hydrogen bond N1-H···N10 2.13 Å | 0.00 |
| 2 | H24-N1-C2-O3 163°; N1-C2-C4-Br5 49°; C8-C9-N10-N11 -119°; N10-N11-C12-C13 -113°; C14-C15-C16-F17 -54° | 10.84 |
| 3 | H24-N1-C2-O3 162°; N1-C2-C4-Br5 50°; C8-C9-N10-N11 -117°; N10-N11-C12-C13 -110°; C14-C15-C16-F17 171° | 13.34 |
| 4 | H24-N1-C2-O3 -10°; N1-C2-C4-Br5 -47°; C8-C9-N10-N11 -115°; N10-N11-C12-C13 27°; C14-C15-C16-F17 -62° | 14.39 |
| 5 | H24-N1-C2-O3 -179°; N1-C2-C4-Br5 -9°; C8-C9-N10-N11 -106°; N10-N11-C12-C13 -105°; C14-C15-C16-F17 -76° | 14.74 |